Bond dissociation enthalpy by substituent (calculated, isolated molecules, 298.15 K, ±1.8 kJ/mol):

substituent: molecule, product, bond dissociation enthalpy (kJ/mol)
dimethylphosphino: CSSCP(C)C, [CH3] + CP(C)CS[S], 244.8
methoxy: COCSSC, COCS[S] + [CH3], 254.3
carboxymethyl: CSSCCC(=O)O, [CH3] + O=C(O)CCS[S], 245.2
4-nitrophenyl: CSSCc1ccc([N+](=O)[O-])cc1, [CH3] + O=[N+]([O-])c1ccc(CS[S])cc1, 253.1
4-methylphenyl: CSSCc1ccc(C)cc1, [CH3] + Cc1ccc(CS[S])cc1, 251.8
phenyl: CSSCc1ccccc1, [CH3] + [S]SCc1ccccc1, 252.0
methoxymethyl: COCCSSC, COCCS[S] + [CH3], 244.5
carbamoyl: CSSCC(N)=O, [CH3] + NC(=O)CS[S], 249.6

chloro: CC(=O)OCC(C)(C)Cl, CC(=O)O[CH]C(C)(C)Cl + [H], 405.7
ethyl: CCC(C)(C)COC(C)=O, CCC(C)(C)[CH]OC(C)=O + [H], 411.2
cyano: CC(=O)OCC(C)(C)C#N, CC(=O)O[CH]C(C)(C)C#N + [H], 413.7
hydroxy: CC(=O)OCC(C)(C)O, CC(=O)O[CH]C(C)(C)O + [H], 417.4
methoxycarbonyl: COC(=O)C(C)(C)COC(C)=O, COC(=O)C(C)(C)[CH]OC(C)=O + [H], 418.2
acetoxy: CC(=O)OCC(C)(C)OC(C)=O, CC(=O)O[CH]C(C)(C)OC(C)=O + [H], 411.5
tert-butyl: CC(=O)OCC(C)(C)C(C)(C)C, CC(=O)O[CH]C(C)(C)C(C)(C)C + [H], 407.2
amino: CC(=O)OCC(C)(C)N, CC(=O)O[CH]C(C)(C)N + [H], 412.3

carbamoyl: CCC(C)C(N)=O, CC[C](C)C(N)=O + [H], 385.5
amino: CCC(C)N, CC[C](C)N + [H], 382.1
fluoro: CCC(C)F, CC[C](C)F + [H], 411.4
acetoxy: CCC(C)OC(C)=O, CC[C](C)OC(C)=O + [H], 416.8
tert-butyl: CCC(C)C(C)(C)C, CC[C](C)C(C)(C)C + [H], 403.1
cyclopropyl: CCC(C)C1CC1, CC[C](C)C1CC1 + [H], 401.7
H: butane (CCCC), C[CH]CC + [H], 412.8
benzyl: CCC(C)Cc1ccccc1, CC[C](C)Cc1ccccc1 + [H], 406.7